Conformers of C=C[C@@H](O/C=C/N(C)C)OC(C)=O (calculated, gas phase, atoms numbered as in the SMILES, hydrogens last, from a machine-learned potential, ±0.1 kcal/mol)

conformer	shape	ΔE (kcal/mol)
1	C1-C2-C3-O4 9°; C2-C3-O4-C5 -171°; C3-O4-C5-C6 -130°; C5-C6-N7-C8 4°; C2-C3-O10-C11 143°	0.00
2	C1-C2-C3-O4 125°; C2-C3-O4-C5 -173°; C3-O4-C5-C6 -137°; C5-C6-N7-C8 3°; C2-C3-O10-C11 142°	0.03
3	C1-C2-C3-O4 138°; C2-C3-O4-C5 -171°; C3-O4-C5-C6 134°; C5-C6-N7-C8 8°; C2-C3-O10-C11 89°	0.88
4	C1-C2-C3-O4 119°; C2-C3-O4-C5 -118°; C3-O4-C5-C6 126°; C5-C6-N7-C8 -140°; C2-C3-O10-C11 165°	1.04
5	C1-C2-C3-O4 7°; C2-C3-O4-C5 -168°; C3-O4-C5-C6 6°; C5-C6-N7-C8 6°; C2-C3-O10-C11 113°	1.23